**Bond dissociation enthalpy by substituent (computed, isolated molecules, 298.15 K, ±1.9 kJ/mol)**

| substituent | molecule | product | bond dissociation enthalpy (kJ/mol) |
| --- | --- | --- | --- |
| dimethylamino | CC(=O)c1ccnc(N(C)C)n1 | CC(=O)c1c[c]nc(N(C)C)n1 + [H] | 443.8 |
| tert-butyl | CC(=O)c1ccnc(C(C)(C)C)n1 | CC(=O)c1c[c]nc(C(C)(C)C)n1 + [H] | 444.6 |
| isopropyl | CC(=O)c1ccnc(C(C)C)n1 | CC(=O)c1c[c]nc(C(C)C)n1 + [H] | 445.8 |
| cyclopropyl | CC(=O)c1ccnc(C2CC2)n1 | CC(=O)c1c[c]nc(C2CC2)n1 + [H] | 445.9 |
| phenyl | CC(=O)c1ccnc(-c2ccccc2)n1 | CC(=O)c1c[c]nc(-c2ccccc2)n1 + [H] | 445.9 |
| vinyl | C=Cc1nccc(C(C)=O)n1 | C=Cc1n[c]cc(C(C)=O)n1 + [H] | 446.1 |
| ethyl | CCc1nccc(C(C)=O)n1 | CCc1n[c]cc(C(C)=O)n1 + [H] | 446.3 |
| methyl | CC(=O)c1ccnc(C)n1 | CC(=O)c1c[c]nc(C)n1 + [H] | 446.4 |
| aminomethyl | CC(=O)c1ccnc(CN)n1 | CC(=O)c1c[c]nc(CN)n1 + [H] | 447.3 |
| amino | CC(=O)c1ccnc(N)n1 | CC(=O)c1c[c]nc(N)n1 + [H] | 447.3 |
| benzyl | CC(=O)c1ccnc(Cc2ccccc2)n1 | CC(=O)c1c[c]nc(Cc2ccccc2)n1 + [H] | 447.6 |
| methylthio | CSc1nccc(C(C)=O)n1 | CSc1n[c]cc(C(C)=O)n1 + [H] | 448.2 |
| H | CC(=O)c1ccncn1 | CC(=O)c1c[c]ncn1 + [H] | 448.7 |
| ethynyl | C#Cc1nccc(C(C)=O)n1 | C#Cc1n[c]cc(C(C)=O)n1 + [H] | 449.1 |
| methoxy | COc1nccc(C(C)=O)n1 | COc1n[c]cc(C(C)=O)n1 + [H] | 449.2 |
| methoxycarbonyl | COC(=O)c1nccc(C(C)=O)n1 | COC(=O)c1n[c]cc(C(C)=O)n1 + [H] | 449.3 |
| acetamido | CC(=O)Nc1nccc(C(C)=O)n1 | CC(=O)Nc1n[c]cc(C(C)=O)n1 + [H] | 449.4 |
| mercapto | CC(=O)c1ccnc(S)n1 | CC(=O)c1c[c]nc(S)n1 + [H] | 449.5 |
| acetyl | CC(=O)c1ccnc(C(C)=O)n1 | CC(=O)c1c[c]nc(C(C)=O)n1 + [H] | 449.9 |
| hydroxymethyl | CC(=O)c1ccnc(CO)n1 | CC(=O)c1c[c]nc(CO)n1 + [H] | 450.4 |
| carbamoyl | CC(=O)c1ccnc(C(N)=O)n1 | CC(=O)c1c[c]nc(C(N)=O)n1 + [H] | 451.2 |
| formyl | CC(=O)c1ccnc(C=O)n1 | CC(=O)c1c[c]nc(C=O)n1 + [H] | 451.6 |
| hydroxy | CC(=O)c1ccnc(O)n1 | CC(=O)c1c[c]nc(O)n1 + [H] | 451.8 |
| bromo | CC(=O)c1ccnc(Br)n1 | CC(=O)c1c[c]nc(Br)n1 + [H] | 451.9 |
| chloro | CC(=O)c1ccnc(Cl)n1 | CC(=O)c1c[c]nc(Cl)n1 + [H] | 452.0 |
| acetoxy | CC(=O)Oc1nccc(C(C)=O)n1 | CC(=O)Oc1n[c]cc(C(C)=O)n1 + [H] | 452.5 |
| trifluoromethyl | CC(=O)c1ccnc(C(F)(F)F)n1 | CC(=O)c1c[c]nc(C(F)(F)F)n1 + [H] | 452.9 |
| cyano | CC(=O)c1ccnc(C#N)n1 | CC(=O)c1c[c]nc(C#N)n1 + [H] | 453.8 |
| fluoro | CC(=O)c1ccnc(F)n1 | CC(=O)c1c[c]nc(F)n1 + [H] | 454.1 |
| methylsulfonyl | CC(=O)c1ccnc(S(C)(=O)=O)n1 | CC(=O)c1c[c]nc(S(C)(=O)=O)n1 + [H] | 454.6 |
| carboxy | CC(=O)c1ccnc(C(=O)O)n1 | CC(=O)c1c[c]nc(C(=O)O)n1 + [H] | 455.3 |
| nitro | CC(=O)c1ccnc([N+](=O)[O-])n1 | CC(=O)c1c[c]nc([N+](=O)[O-])n1 + [H] | 455.3 |

| substituent | molecule | product | bond dissociation enthalpy (kJ/mol) |
| --- | --- | --- | --- |
| methylsulfinyl | CS(=O)C=C=CCO | CS(=O)C=C=C[CH]O + [H] | 327.4 |
| dimethylamino | CN(C)C=C=CCO | CN(C)C=C=C[CH]O + [H] | 329.9 |
| carboxymethyl | O=C(O)CC=C=CCO | O=C(O)CC=C=C[CH]O + [H] | 330.4 |
| methoxycarbonyl | COC(=O)C=C=CCO | COC(=O)C=C=C[CH]O + [H] | 335.7 |
| dimethylphosphino | CP(C)C=C=CCO | CP(C)C=C=C[CH]O + [H] | 336.0 |
| 4-nitrophenyl | O=[N+]([O-])c1ccc(C=C=CCO)cc1 | O=[N+]([O-])c1ccc(C=C=C[CH]O)cc1 + [H] | 337.4 |
| methyl | CC=C=CCO | CC=C=C[CH]O + [H] | 352.9 |
| H | C=C=CCO | C=C=C[CH]O + [H] | 352.9 |

| substituent | molecule | product | bond dissociation enthalpy (kJ/mol) |
| --- | --- | --- | --- |
| vinyl | C=CCOOC | [CH2]C=C + CO[O] | 223.9 |
| ethynyl | C#CCOOC | C#C[CH2] + CO[O] | 229.7 |
| propynyl | CC#CCOOC | [CH2]C#CC + CO[O] | 230.4 |
| isopropenyl | C=C(C)COOC | [CH2]C(=C)C + CO[O] | 231.2 |
| 4-cyanophenyl | COOCc1ccc(C#N)cc1 | CO[O] + [CH2]c1ccc(C#N)cc1 | 231.9 |
| 4-aminophenyl | COOCc1ccc(N)cc1 | CO[O] + [CH2]c1ccc(N)cc1 | 235.0 |
| 4-(trifluoromethyl)phenyl | COOCc1ccc(C(F)(F)F)cc1 | CO[O] + [CH2]c1ccc(C(F)(F)F)cc1 | 235.3 |
| 4-methoxyphenyl | COOCc1ccc(OC)cc1 | CO[O] + [CH2]c1ccc(OC)cc1 | 236.7 |
| 4-fluorophenyl | COOCc1ccc(F)cc1 | CO[O] + [CH2]c1ccc(F)cc1 | 237.4 |
| formyl | COOCC=O | CO[O] + [CH2]C=O | 250.6 |
| methylthio | COOCSC | CO[O] + [CH2]SC | 259.0 |
| acetyl | COOCC(C)=O | CO[O] + [CH2]C(C)=O | 259.6 |
| dimethylphosphino | COOCP(C)C | CO[O] + [CH2]P(C)C | 260.5 |
| silyl | COOC[SiH3] | CO[O] + [CH2][SiH3] | 261.3 |
| carboxy | COOCC(=O)O | CO[O] + [CH2]C(=O)O | 262.5 |
| methoxycarbonyl | COOCC(=O)OC | CO[O] + [CH2]C(=O)OC | 263.4 |
| trimethylsilyl | COOC[Si](C)(C)C | CO[O] + [CH2][Si](C)(C)C | 266.7 |
| dimethylamino | COOCN(C)C | CO[O] + [CH2]N(C)C | 271.4 |
| acetamido | COOCNC(C)=O | CO[O] + [CH2]NC(C)=O | 274.6 |
| carbamoyl | COOCC(N)=O | CO[O] + [CH2]C(N)=O | 276.0 |
| cyclobutyl | COOCC1CCC1 | CO[O] + [CH2]C1CCC1 | 283.8 |
| amino | COOCN | CO[O] + [CH2]N | 284.4 |
| chloromethyl | COOCCCl | CO[O] + [CH2]CCl | 284.8 |
| methylsulfonyl | COOCS(C)(=O)=O | CO[O] + [CH2]S(C)(=O)=O | 285.9 |
| difluoromethyl | COOCC(F)F | CO[O] + [CH2]C(F)F | 287.7 |
| methoxymethyl | COCCOOC | [CH2]COC + CO[O] | 287.7 |
| carboxymethyl | COOCCC(=O)O | CO[O] + [CH2]CC(=O)O | 288.3 |
| allyl | C=CCCOOC | [CH2]CC=C + CO[O] | 289.2 |
| 2-oxopropyl | COOCCC(C)=O | CO[O] + [CH2]CC(C)=O | 289.3 |
| bromo | COOCBr | CO[O] + [CH2]Br | 289.6 |
| tert-butyl | COOCC(C)(C)C | CO[O] + [CH2]C(C)(C)C | 290.1 |
| nitro | COOC[N+](=O)[O-] | CO[O] + [CH2][N+](=O)[O-] | 290.2 |
| benzyl | COOCCc1ccccc1 | CO[O] + [CH2]Cc1ccccc1 | 290.7 |
| propargyl | C#CCCOOC | C#CC[CH2] + CO[O] | 291.6 |
| aminomethyl | COOCCN | CO[O] + [CH2]CN | 292.4 |
| 2-hydroxyethyl | COOCCCO | CO[O] + [CH2]CCO | 293.5 |
| hydroxymethyl | COOCCO | CO[O] + [CH2]CO | 293.6 |
| methoxy | COCOOC | [CH2]OC + CO[O] | 298.6 |
| phenoxy | COOCOc1ccccc1 | CO[O] + [CH2]Oc1ccccc1 | 301.3 |
| fluoro | COOCF | CO[O] + [CH2]F | 321.5 |